Reaction energies, computed (isolated molecules, 298.15 K, ±3 kJ/mol):

| reaction | type | reaction enthalpy (kJ/mol) | Gibbs energy of reaction (kJ/mol) | log10 K |
| --- | --- | --- | --- | --- |
| CC(=O)ON=CC1CCC1 + chlorine (ClCl) = CC(=O)ON=CC1(Cl)CCC1 + hydrogen chloride (Cl) | chlorination of a saturated carbon | -131 | -129 | 22.7 |
| CC(=O)ON=CC1CCC1 + chlorine (ClCl) = CC(=O)ON=CC1CC(Cl)C1 + hydrogen chloride (Cl) | chlorination of a saturated carbon | -131 | -132 | 23.1 |
| CC(=O)ON=CC1CCC1 + hydrogen ([H][H]) = CC(=O)ONCC1CCC1 | hydrogenation of the C=N bond | -78 | -42 | 7.4 |
| CC(=O)ON=CC1CCC1 + methane (C) = C=NOC(C)=O + methylcyclobutane (CC1CCC1) | exchange of groups with methane | 34 | 26 | -4.5 |
| FC(F)(F)OCO[SiH2]c1ccc(C(F)(F)F)cc1 + methane (C) = Cc1ccc([SiH2]OCOC(F)(F)F)cc1 + fluoroform (FC(F)F) | exchange of groups with methane | 18 | 7 | -1.2 |
| FC(F)(F)OCO[SiH2]c1ccc(C(F)(F)F)cc1 + nitric acid (O[N+](=O)[O-]) = O=[N+]([O-])c1cc([SiH2]OCOC(F)(F)F)ccc1C(F)(F)F + water (O) | nitration of the aromatic ring with nitric acid | -87 | -79 | 13.8 |
| FC(F)(F)OCO[SiH2]c1ccc(C(F)(F)F)cc1 + chlorine (ClCl) = FC(F)(F)OCO[SiH2]c1ccc(C(F)(F)F)cc1Cl + hydrogen chloride (Cl) | chlorination of the aromatic ring | -120 | -118 | 20.6 |
| FC(F)(F)OCO[SiH2]c1ccc(C(F)(F)F)cc1 + chlorine (ClCl) = FC(F)(F)OC(Cl)O[SiH2]c1ccc(C(F)(F)F)cc1 + hydrogen chloride (Cl) | chlorination of a saturated carbon | -122 | -118 | 20.6 |